**Calculated conformers of CS[C@H]1CC[C@H]2CC[C@H](C)[C@@]2(NC(C)=O)CN1 (gas phase, atoms numbered as in the SMILES, hydrogens last, ±0.1 kcal/mol)**

| conformer | shape | energy above the lowest (kcal/mol) |
| --- | --- | --- |
| 1 | C1-S2-C3-C4 65°; C9-C11-N12-C13 -64°; C11-N12-C13-C14 -171°; hydrogen bond N12-H···N17 2.13 Å | 0.00 |
| 2 | C1-S2-C3-C4 59°; C9-C11-N12-C13 -65°; C11-N12-C13-C14 -171°; hydrogen bond N12-H···N17 2.12 Å | 0.29 |
| 3 | C1-S2-C3-C4 64°; C9-C11-N12-C13 -66°; C11-N12-C13-C14 -168°; hydrogen bond N12-H···N17 2.27 Å | 2.65 |
| 4 | C1-S2-C3-C4 65°; C9-C11-N12-C13 -65°; C11-N12-C13-C14 -171°; hydrogen bond N12-H···N17 2.27 Å | 2.67 |
| 5 | C1-S2-C3-C4 79°; C9-C11-N12-C13 -173°; C11-N12-C13-C14 177° | 3.93 |